Calculated reaction enthalpies from bond strengths (gas phase, 298.15 K, bond dissociation enthalpies in kcal/mol, ±0.5 kcal/mol)

COP(=O)(O)OCCN + ClCl -> COP(=O)(O)OCCl + NCCl: ΔH -19.3 kcal/mol
  broken: C-C in COP(=O)(O)OCCN 88.6, Cl-Cl in ClCl 57.8
  formed: C-Cl in COP(=O)(O)OCCl 83.8, C-Cl in NCCl 81.9

COP(=O)(OC)OC + O -> COP(=O)(OC)OCO + [H][H]: ΔH 11.2 kcal/mol
  broken: C-H in COP(=O)(OC)OC 99.8, O-H in O 118.6
  formed: C-O in COP(=O)(OC)OCO 103.1, H-H in [H][H] 104.1

COP(=O)(OC)OCN + [H][H] -> COP(=O)(O)OC + CN: ΔH -10.7 kcal/mol
  broken: O-C in COP(=O)(OC)OCN 91.6, H-H in [H][H] 104.1
  formed: O-H in COP(=O)(O)OC 113.7, C-H in CN 92.7